# Geometry and vibrations, computed (gas phase, Å, at the energy minimum)

## C=C[C@H](O/C=C/CC)c1ccc(OC)cc1, C14H18O2

34
C14H18O2
H 2.207 2.695 -2.689
C 0.931 -0.943 4.663
C -1.702 0.293 -1.147
C 2.220 1.626 -2.461
C 0.867 1.195 -1.983
C -1.041 -0.222 0.114
H 1.373 -1.576 5.426
H 0.145 -3.103 1.479
C -3.150 -0.105 -1.180
H -4.778 -1.063 -2.088
C 3.305 1.351 -1.423
C -0.796 0.616 1.188
H -3.719 0.215 -0.315
C -0.126 -2.061 1.382
H 0.508 -0.182 -3.541
C 0.116 -1.206 2.462
H -0.040 0.821 3.184
O -1.082 -0.215 -2.316
C -0.222 0.139 2.368
H 1.627 -0.143 4.407
H 2.457 1.111 -3.394
H 0.004 -0.510 5.042
O 0.686 -1.783 3.553
H 0.514 1.627 -1.056
H 3.081 1.865 -0.488
H 3.369 0.286 -1.207
H -1.638 1.388 -1.154
H -3.172 -1.137 -3.012
H 4.280 1.692 -1.769
C -0.704 -1.573 0.226
H -0.893 -2.237 -0.607
H -1.045 1.669 1.115
C -3.730 -0.808 -2.149
C 0.147 0.278 -2.631

Frequencies (harmonic, cm-1): 26, 28, 55, 65, 85, 111, 130, 139, 172, 198, 209, 238, 257, 270, 310, 343, 365, 415, 425, 432, 465, 536, 550, 581, 638, 653, 675, 741, 783, 795, 816, 822, 845, 868, 931, 944, 946, 957, 968, 981, 1002, 1019, 1031, 1042, 1083, 1096, 1123, 1137, 1160, 1183, 1191, 1213, 1218, 1231, 1276, 1288, 1301, 1315, 1320, 1337, 1355, 1361, 1377, 1385, 1413, 1447, 1454, 1480, 1491, 1504, 1506, 1512, 1518, 1553, 1633, 1664, 1692, 1712, 2996, 3020, 3024, 3034, 3067, 3088, 3110, 3117, 3157, 3158, 3162, 3170, 3184, 3187, 3188, 3206, 3220, 3257
Zero-point energy: 758 kJ/mol
Entropy at 298.15 K (vibrations below 60 cm^-1 counted as 60): 545.5 J/(mol K)
Rotational constants (GHz): 0.597, 0.356, 0.250

## C=C[C@H](O/C=C/CCO)B(O)O, C7H13BO4

25
C7H13BO4
O -1.415 1.432 0.622
H -0.768 -2.528 2.072
H -1.711 1.339 -0.287
H 0.394 3.135 -1.624
H 1.782 0.712 -0.368
C 1.198 2.613 -1.117
O 0.131 0.576 -1.631
O 0.547 1.494 1.921
H 3.192 2.692 -0.445
H -1.039 -3.113 -0.909
H 0.805 -1.048 0.462
C -0.455 -2.794 -0.044
C -1.360 -2.775 1.184
C 0.132 -1.440 -0.292
H 2.561 4.205 -1.297
H 0.332 -3.534 0.118
C 0.858 1.254 -0.590
H -2.087 -0.996 0.913
C 2.380 3.200 -0.947
H -1.801 -3.758 1.341
B -0.055 1.387 0.712
H -0.082 1.630 2.634
C -0.220 -0.706 -1.352
O -2.446 -1.879 1.043
H -0.874 -1.099 -2.120

Frequencies (harmonic, cm-1): 33, 49, 64, 68, 102, 120, 174, 188, 209, 263, 316, 328, 353, 385, 404, 414, 510, 547, 563, 610, 636, 664, 677, 814, 826, 876, 923, 942, 953, 971, 988, 1013, 1022, 1031, 1039, 1094, 1137, 1168, 1190, 1227, 1237, 1250, 1307, 1317, 1326, 1353, 1374, 1384, 1391, 1428, 1457, 1462, 1481, 1516, 1690, 1702, 3002, 3032, 3039, 3087, 3105, 3149, 3161, 3166, 3189, 3244, 3793, 3834, 3849
Zero-point energy: 540 kJ/mol
Entropy at 298.15 K (vibrations below 60 cm^-1 counted as 60): 487.8 J/(mol K)
Rotational constants (GHz): 1.568, 0.530, 0.465